Computed bond lengths and angles (gas phase, atoms numbered as in the SMILES, hydrogens last):

**C#CC[C@@H](CN[C@@H]1CC[C@H]2N(C)CC[C@@]12N)CS(N)(=O)=O**

| bond | length (Å) |
| --- | --- |
| C1#C2 | 1.206 |
| C2-C3 | 1.463 |
| C3-C4 | 1.535 |
| C4-C5 | 1.526 |
| C5-N6 | 1.454 |
| N6-C7 | 1.453 |
| C7-C8 | 1.532 |
| C8-C9 | 1.533 |
| C9-C10 | 1.538 |
| C10-N11 | 1.458 |
| N11-C12 | 1.446 |
| N11-C13 | 1.455 |
| C13-C14 | 1.525 |
| C14-C15 | 1.545 |
| C15-N16 | 1.463 |
| C4-C17 | 1.529 |
| C17-S18 | 1.766 |
| S18-N19 | 1.646 |
| S18=O20 | 1.430 |
| S18=O21 | 1.432 |
| C15-C7 | 1.537 |
| C15-C10 | 1.542 |

| angle | value (degrees) |
| --- | --- |
| C1-C2-C3 | 178.5 |
| C2-C3-C4 | 112.6 |
| C3-C4-C5 | 111.3 |
| C3-C4-C17 | 112.3 |
| C5-C4-C17 | 109.5 |
| C4-C5-N6 | 110.3 |
| C5-N6-C7 | 114.0 |
| N6-C7-C8 | 117.2 |
| N6-C7-C15 | 111.7 |
| C8-C7-C15 | 103.6 |
| C7-C8-C9 | 103.5 |
| C8-C9-C10 | 105.1 |
| C9-C10-N11 | 113.6 |
| C9-C10-C15 | 107.6 |

**C#CC[C@@](CNO)(/N=N/[C@@H]1CN[C@@H]2CCCC[C@@H]12)c1cnc(O)o1**

| bond | length (Å) |
| --- | --- |
| C1#C2 | 1.205 |
| C2-C3 | 1.461 |
| C3-C4 | 1.536 |
| C4-C5 | 1.532 |
| C5-N6 | 1.455 |
| N6-O7 | 1.438 |
| C4-N8 | 1.496 |
| N8=N9 | 1.237 |
| N9-C10 | 1.459 |
| C10-C11 | 1.543 |
| C11-N12 | 1.477 |
| N12-C13 | 1.458 |
| C13-C14 | 1.514 |
| C14-C15 | 1.532 |
| C15-C16 | 1.531 |
| C16-C17 | 1.531 |
| C17-C18 | 1.515 |
| C4-C19 | 1.485 |
| C19:C20 | 1.348 |
| C20:N21 | 1.400 |
| N21:C22 | 1.287 |
| C22-O23 | 1.327 |
| C22:O24 | 1.334 |
| C18-C10 | 1.525 |
| O24:C19 | 1.384 |
| C18-C13 | 1.518 |

| angle | value (degrees) |
| --- | --- |
| C1-C2-C3 | 179.8 |
| C2-C3-C4 | 113.2 |
| C3-C4-C5 | 111.5 |
| C3-C4-N8 | 108.0 |
| C3-C4-C19 | 108.5 |
| C5-C4-N8 | 104.9 |
| C5-C4-C19 | 111.6 |
| N8-C4-C19 | 112.3 |
| C4-C5-N6 | 111.5 |
| C5-N6-O7 | 108.4 |
| C4-N8-N9 | 112.6 |
| N8-N9-C10 | 112.8 |
| N9-C10-C11 | 111.0 |
| N9-C10-C18 | 110.1 |